Computed positions (bohr) and forces (hartree/bohr, ±0.00018), distorted molecules. Atoms in the order of the SMILES, hydrogens last

C/N=C(/COC)OC

Energy above the relaxed shape: 0.2417 hartree

atom  x (bohr)  y (bohr)  z (bohr)  Fx (hartree/bohr)  Fy (hartree/bohr)  Fz (hartree/bohr)
C1    1.985     4.370     1.309     -0.0373            0.0741             -0.0488
N2    1.150     2.504     -0.991    0.3955             0.5276             -0.1397
C3    0.106     1.041     -0.249    -0.4505            -0.4840            0.1552
C4    -1.143    -0.750    -2.458    -0.0145            0.0069             0.1425
O5    -0.218    -2.996    -1.700    -0.1157            -0.0720            -0.0175
C6    2.140     -3.518    -1.939    0.1206             0.0057             0.0511
O7    -1.304    0.845     2.072     0.0312             0.0108             -0.0024
C8    -3.420    -0.758    2.300     -0.0072            0.0196             0.0650
H9    2.816     3.506     2.850     0.0228             -0.0293            0.0213
H10   3.282     5.905     0.439     -0.0229            -0.0301            0.0161
H11   0.227     5.425     2.300     0.0349             -0.0259            -0.0347
H12   -0.547    -0.155    -4.072    0.0450             0.0370             -0.1044
H13   -3.195    -0.625    -2.419    0.0007             -0.0095            0.0037
H14   3.131     -2.837    -3.620    -0.0046            0.0001             -0.0035
H15   3.075     -2.525    -0.174    0.0050             -0.0117            -0.0310
H16   2.674     -5.510    -1.567    -0.0151            0.0070             -0.0097
H17   -3.554    -1.118    4.606     -0.0097            0.0148             -0.0646
H18   -3.128    -2.490    1.515     0.0175             -0.0532            -0.0183
H19   -5.123    -0.119    1.263     0.0042             0.0119             0.0195

Bond to hydrogen, length, relaxed length, force on H away from its neighbour:
C1–H9 1.952 2.063 0.0395
C1–H10 2.190 2.052 -0.0411
C1–H11 2.277 2.062 -0.0540
C4–H12 1.821 2.063 0.1194
C4–H13 2.056 2.058 -0.0012
C6–H14 2.067 2.065 0.0007
C6–H15 2.231 2.064 -0.0276
C6–H16 2.096 2.050 -0.0122
C8–H17 2.338 2.050 -0.0654
C8–H18 1.924 2.053 0.0580
C8–H19 2.094 2.059 -0.0094

N/C=C/[C@H]1C[C@@H]1[N+](=O)[O-]

Energy above the relaxed shape: 0.2529 hartree

atom  x (bohr)  y (bohr)  z (bohr)  Fx (hartree/bohr)  Fy (hartree/bohr)  Fz (hartree/bohr)
N1    -4.502    -2.082    2.840     0.0042             -0.1451            0.0771
C2    -2.252    -1.893    1.528     -0.4317            0.2697             -0.1521
C3    -2.293    0.050     -0.046    0.0046             0.0493             -0.0579
C4    -0.075    0.841     -1.600    0.0248             0.0489             0.1837
C5    1.505     3.231     -0.896    -0.1126            -0.0850            0.1910
C6    2.578     0.747     -0.262    -0.0896            0.0338             0.0034
N7    4.435     -0.006    -1.666    0.1599             -0.1347            -0.0621
O8    6.165     -1.691    -1.004    -0.0510            0.0434             0.0332
O9    4.522     0.475     -3.851    -0.0160            0.0481             -0.0643
H10   -6.236    -1.503    2.353     0.0060             0.0048             -0.0184
H11   -4.639    -4.335    3.450     -0.0053            0.0928             -0.0194
H12   -1.000    -2.584    1.993     0.3895             -0.2321            0.1456
H13   -4.056    1.337     -0.566    0.0327             -0.0378            0.0193
H14   -0.068    0.569     -3.332    0.0039             -0.0316            -0.1615
H15   2.074     4.108     -2.287    0.0652             0.0931             -0.1307
H16   0.790     4.121     1.000     0.0150             -0.0049            -0.0477
H17   2.589     -0.103    1.439     0.0004             -0.0127            0.0610

Bond to hydrogen, length, relaxed length, force on H away from its neighbour:
N1–H10 1.892 1.903 0.0007
N1–H11 2.338 1.899 -0.0942
C2–H12 1.504 2.046 0.4760
C3–H13 2.244 2.050 -0.0518
C4–H14 1.753 2.047 0.1645
C5–H15 1.740 2.036 0.1727
C5–H16 2.213 2.039 -0.0477
C6–H17 1.902 2.033 0.0602

C/N=C(\S)CCCO

Energy above the relaxed shape: 0.0355 hartree

atom  x (bohr)  y (bohr)  z (bohr)  Fx (hartree/bohr)  Fy (hartree/bohr)  Fz (hartree/bohr)
C1    -4.196    -2.168    1.832     -0.0001            0.0004             0.0003
N2    -1.500    -1.943    1.369     0.0007             0.0002             -0.0003
C3    -0.760    -1.464    -0.866    -0.0014            0.0001             -0.0001
S4    -2.928    -1.027    -3.398    0.0002             -0.0006            0.0003
C5    2.005     -1.086    -1.390    -0.0027            0.0032             -0.0048
C6    2.760     1.706     -1.250    -0.0243            0.0314             -0.0516
C7    1.838     2.962     1.174     -0.0041            0.0053             -0.0035
O8    2.458     1.554     3.359     0.0015             -0.0005            -0.0023
H9    -4.511    -2.628    3.805     0.0000             -0.0001            0.0001
H10   -5.026    -3.654    0.663     -0.0001            -0.0002            -0.0004
H11   -5.168    -0.396    1.402     0.0001             -0.0001            0.0000
H12   -1.166    -0.601    -5.155    0.0001             0.0003             0.0001
H13   3.031     -2.133    0.054     0.0007             0.0010             0.0006
H14   2.505     -1.876    -3.224    0.0002             0.0000             0.0002
H15   1.773     3.060     -3.349    0.0314             -0.0420            0.0660
H16   4.816     1.814     -1.355    -0.0022            0.0030             -0.0049
H17   2.726     4.806     1.382     -0.0001            -0.0004            -0.0003
H18   -0.205    3.266     1.064     0.0007             -0.0002            0.0003
H19   1.320     0.127     3.395     -0.0007            -0.0007            0.0002

Bond to hydrogen, length, relaxed length, force on H away from its neighbour:
C1–H9 2.050 2.050 0.0001
C1–H10 2.065 2.065 0.0004
C1–H11 2.066 2.066 -0.0001
S4–H12 2.525 2.525 0.0001
C5–H13 2.058 2.058 0.0003
C5–H14 2.059 2.059 -0.0001
C6–H15 2.686 2.066 -0.0843
C6–H16 2.062 2.062 -0.0018
C7–H17 2.057 2.057 -0.0004
C7–H18 2.068 2.068 -0.0007
O8–H19 1.826 1.826 0.0010

CO[C@H](SC)c1ccccc1

Energy above the relaxed shape: 0.0252 hartree

atom  x (bohr)  y (bohr)  z (bohr)  Fx (hartree/bohr)  Fy (hartree/bohr)  Fz (hartree/bohr)
C1    -5.276    -1.826    2.700     -0.0001            0.0004             -0.0007
O2    -2.708    -1.226    2.256     0.0001             -0.0001            0.0001
C3    -2.322    0.113     0.008     -0.0006            0.0002             0.0002
S4    -2.885    -1.796    -2.820    0.0002             0.0000             0.0000
C5    -0.298    -3.987    -2.511    -0.0003            -0.0001            0.0002
C6    0.302     1.211     0.018     -0.0002            -0.0008            0.0006
C7    2.100     0.445     1.778     0.0029             0.0060             -0.0057
C8    4.527     1.462     1.712     0.0347             0.0293             -0.0182
C9    5.395     3.344     -0.102    -0.2028            -0.0850            0.0050
C10   3.369     4.026     -1.855    0.0448             0.0034             0.0169
C11   0.955     3.005     -1.799    0.0067             -0.0012            0.0045
H12   -6.420    -0.106    2.772     0.0000             -0.0001            0.0001
H13   -6.015    -3.063    1.226     0.0001             0.0000             0.0001
H14   -5.354    -2.775    4.515     0.0000             -0.0002            0.0004
H15   -3.718    1.634     -0.167    0.0001             0.0000             -0.0001
H16   -0.532    -5.386    -3.997    0.0000             0.0001             0.0001
H17   1.505     -3.029    -2.744    0.0001             0.0001             0.0000
H18   -0.373    -4.918    -0.681    0.0001             0.0001             -0.0002
H19   1.590     -0.930    3.196     0.0013             0.0004             0.0001
H20   5.915     0.854     3.084     -0.0022            -0.0032            0.0027
H21   7.053     4.037     -0.143    0.1171             0.0490             -0.0028
H22   3.849     5.420     -3.267    -0.0036            0.0013             -0.0033
H23   -0.433    3.578     -3.188    0.0013             0.0006             -0.0001

Bond to hydrogen, length, relaxed length, force on H away from its neighbour:
C1–H12 2.067 2.067 -0.0001
C1–H13 2.061 2.061 -0.0001
C1–H14 2.050 2.050 0.0004
C3–H15 2.072 2.072 -0.0001
C5–H16 2.054 2.054 -0.0001
C5–H17 2.055 2.055 0.0001
C5–H18 2.055 2.055 -0.0002
C7–H19 2.040 2.040 -0.0005
C8–H20 2.044 2.044 0.0013
C9–H21 1.797 2.042 0.1270
C10–H22 2.041 2.041 0.0023
C11–H23 2.046 2.046 -0.0006

C=C/C=C(/NC(C)=O)C(=O)[S@](C)=O

Energy above the relaxed shape: 0.1475 hartree

atom  x (bohr)  y (bohr)  z (bohr)  Fx (hartree/bohr)  Fy (hartree/bohr)  Fz (hartree/bohr)
C1    -2.854    -5.024    6.083     -0.0335            0.0368             0.0021
C2    -2.433    -2.972    4.563     -0.0041            0.0061             0.0326
C3    -1.183    -3.200    2.181     -0.0024            0.0465             -0.0442
C4    -0.548    -1.361    0.374     -0.0089            0.0119             0.0857
N5    0.899     -1.672    -1.708    0.0164             -0.0402            -0.0296
C6    0.667     -0.151    -3.792    0.0294             -0.0114            0.0446
C7    2.564     -0.292    -5.685    0.0929             -0.1002            0.0285
O8    -0.687    1.599     -3.679    -0.0690            0.0602             -0.0073
C9    -0.695    1.285     1.194     -0.1561            0.0716             0.0113
O10   -3.132    2.311     1.951     0.1424             -0.0551            -0.0302
S11   1.896     3.476     1.038     -0.0578            0.0134             0.1039
C12   0.311     6.232     -0.061    0.0489             -0.0475            -0.1197
O13   3.934     2.589     -0.434    0.0554             -0.0180            -0.0615
H14   -4.051    -4.951    7.840     0.0209             0.0053             -0.0198
H15   -2.756    -6.793    5.225     0.0129             -0.0321            -0.0070
H16   -3.019    -1.098    5.242     0.0077             -0.0077            -0.0058
H17   -0.935    -4.977    1.431     0.0095             -0.0468            -0.0068
H18   2.304     -2.939    -1.734    -0.0007            -0.0068            0.0015
H19   1.897     0.019     -7.434    -0.0194            0.0272             -0.0595
H20   4.326     0.779     -5.006    -0.0297            -0.0139            -0.0161
H21   3.146     -2.589    -5.849    -0.0058            0.0596             0.0049
H22   1.691     7.744     -0.201    -0.0045            0.0015             0.0086
H23   -0.074    5.464     -2.228    0.0076             0.0287             0.0475
H24   -1.438    6.505     0.636     -0.0520            0.0107             0.0366

Bond to hydrogen, length, relaxed length, force on H away from its neighbour:
C1–H14 2.127 2.040 -0.0279
C1–H15 1.969 2.045 0.0325
C2–H16 2.078 2.042 -0.0110
C3–H17 1.945 2.052 0.0466
N5–H18 1.892 1.898 0.0040
C7–H19 1.898 2.050 0.0661
C7–H20 2.171 2.059 -0.0360
C7–H21 2.375 2.056 -0.0594
C12–H22 2.052 2.053 -0.0025
C12–H23 2.331 2.053 -0.0549
C12–H24 1.902 2.054 0.0628

C=C[C@H](Br)S/C=C\c1ccc([N+](=O)[O-])cc1

Energy above the relaxed shape: 0.1451 hartree

atom  x (bohr)  y (bohr)  z (bohr)  Fx (hartree/bohr)  Fy (hartree/bohr)  Fz (hartree/bohr)
C1    -5.556    -4.080    7.272     0.0009             0.0010             -0.0003
C2    -4.346    -1.899    6.936     -0.0004            -0.0008            0.0002
C3    -1.610    -1.781    6.306     -0.0002            0.0004             0.0004
Br4   0.203     -0.107    9.098     -0.0001            -0.0002            -0.0002
S5    -1.228    -0.136    3.359     0.0004             -0.0004            0.0002
C6    2.022     -0.496    2.933     -0.0011            0.0004             0.0006
C7    3.348     -0.096    0.804     0.0011             0.0005             -0.0012
C8    2.459     0.726     -1.675    0.0045             -0.0027            -0.0001
C9    3.975     0.194     -3.783    0.0062             -0.0033            0.0004
C10   3.242     0.878     -6.198    0.0134             -0.0115            0.0365
C11   0.966     2.140     -6.499    0.0671             -0.0403            0.0321
N12   0.769     2.540     -8.985    -0.3311            0.1577             0.1787
O13   -1.848    3.984     -9.265    0.0604             -0.0354            0.0239
O14   1.564     2.325     -10.805   0.1924             -0.0725            -0.2655
C15   -0.567    2.748     -4.465    -0.0136            0.0072             0.0029
C16   0.191     2.038     -2.058    -0.0009            0.0014             -0.0077
H17   -4.582    -5.869    7.111     0.0001             -0.0003            0.0000
H18   -7.545    -4.123    7.719     -0.0005            0.0000             0.0001
H19   -5.316    -0.105    7.110     0.0000             0.0001             -0.0001
H20   -0.772    -3.649    6.191     0.0001             -0.0002            -0.0002
H21   3.017     -1.093    4.619     -0.0001            0.0000             -0.0003
H22   5.355     -0.483    0.929     -0.0004            -0.0001            -0.0002
H23   5.748     -0.788    -3.510    0.0000             -0.0001            0.0012
H24   4.389     0.460     -7.831    0.0011             -0.0008            0.0006
H25   -2.303    3.767     -4.779    0.0012             -0.0005            -0.0010
H26   -0.975    2.574     -0.472    -0.0005            0.0004             -0.0010

Bond to hydrogen, length, relaxed length, force on H away from its neighbour:
C1–H17 2.043 2.043 0.0003
C1–H18 2.039 2.039 0.0005
C2–H19 2.047 2.047 0.0001
C3–H20 2.051 2.051 0.0002
C6–H21 2.047 2.047 -0.0003
C7–H22 2.048 2.048 -0.0004
C9–H23 2.045 2.045 0.0002
C10–H24 2.039 2.039 0.0003
C15–H25 2.037 2.037 -0.0011
C16–H26 2.040 2.040 -0.0004